Electron affinities of radicals (calculated, isolated molecules, 298.15 K, machine-learned potential, ±0.4 kcal/mol)

radical,anion,electron affinity (kcal/mol)
CC(O[O])C(C)(C)C,CC(O[O-])C(C)(C)C,30.0
CC(N)O[O],CC(N)O[O-],32.6
CC([NH])OO,CC([NH-])OO,44.2